## Computed reaction energies (isolated molecules, 298.15 K, ±0.7 kcal/mol)

reaction	ΔH (kcal/mol)
C=CC(NC=Cc1ccc(OC)cc1)C(C)C + methane, C → C=CC(C)NC=Cc1ccc(OC)cc1 + propane, CCC	3.5
C=CC(NC=Cc1ccc(OC)cc1)C(C)C + hydrogen chloride, Cl → C=CC(NC(Cl)Cc1ccc(OC)cc1)C(C)C	-14.9
C=CC(NC=Cc1ccc(OC)cc1)C(C)C + water, O → COc1ccc(C=CNC(C(C)C)C(C)O)cc1	-11.1
C=CC(NC=Cc1ccc(OC)cc1)C(C)C + bromine, BrBr → COc1ccc(C=CNC(C(C)C)C(Br)CBr)cc1	-31.3
C=CC(O)NC=CC1CC1 + hydrogen chloride, Cl → C=CC(O)NC(Cl)CC1CC1	-16.4
C=CC(O)NC=CC1CC1 + bromine, BrBr → OC(NC=CC1CC1)C(Br)CBr	-29.2
C=CC(O)NC=CC1CC1 → C=CC(=O)NC=CC1CC1 + hydrogen, [H][H]	0.2
C=CC(O)NC=CC1CC1 + methane, C → ethylene, C=C + CC(O)NC=CC1CC1	3.9
C=CC(S)NC=CCO + water, O → C=CC(S)NC(O)CCO	-12.9
C=CC(S)NC=CCO + hydrogen chloride, Cl → C=CC(S)NCC(Cl)CO	-12.1
C=CC(S)NC=CCO + hydrogen bromide, Br → C=CC(S)NC(Br)CCO	-15.2
C=CC(S)NC=CCO + bromine, BrBr → OCC=CNC(S)C(Br)CBr	-28.3
C=CC(S)NC=Cc1ccco1 + chlorine, ClCl → C=CC(S)NC=Cc1cc(Cl)co1 + hydrogen chloride, Cl	-25.7
C=CC(S)NC=Cc1ccco1 + nitric acid, O[N+](=O)[O-] → C=CC(S)NC=Cc1occc1[N+](=O)[O-] + water, O	-29.1
C=CC(S)NC=Cc1ccco1 + hydrogen chloride, Cl → SC(CCCl)NC=Cc1ccco1	-16.4
C=CC(S)NC=Cc1ccco1 + bromine, BrBr → SC(NC=Cc1ccco1)C(Br)CBr	-29.0
C=CC([SiH3])NC=C[Si](C)(C)C + hydrogen bromide, Br → C[Si](C)(C)C=CNC([SiH3])CCBr	-16.6
C=CC([SiH3])NC=C[Si](C)(C)C + hydrogen, [H][H] → CCC([SiH3])NC=C[Si](C)(C)C	-29.0
C=CC([SiH3])NC=C[Si](C)(C)C + hydrogen, [H][H] → C=CC([SiH3])NCC[Si](C)(C)C	-20.1
C=CC([SiH3])NC=C[Si](C)(C)C + chlorine, ClCl → C=CC([SiH3])NC=C[Si](C)(C)CCl + hydrogen chloride, Cl	-26.3
C=CC=CNC(C=C)CO + bromine, BrBr → C=CC=CNC(CO)C(Br)CBr	-27.2
C=CC=CNC(C=C)CO + hydrogen chloride, Cl → C=CC=CNC(CO)C(C)Cl	-17.3
C=CC=CNC(C=C)CO → C=CC=CNC(C=C)C=O + hydrogen, [H][H]	17.6
C=CC=CNC(C=C)CO + water, O → C=CC(O)CNC(C=C)CO	-1.3